## Conformers, computed (isolated molecules, atoms numbered as in the SMILES, hydrogens last, from a machine-learned potential, ±0.1 kcal/mol)

### CSCC(C)(C)C(F)(F)F

conformer: shape | relative energy (kcal/mol)
1: C1-S2-C3-C4 98°; S2-C3-C4-C5 64°; C3-C4-C7-F8 61° | 0.00
2: C1-S2-C3-C4 -180°; S2-C3-C4-C5 62°; C3-C4-C7-F8 -180° | 0.30
3: C1-S2-C3-C4 95°; S2-C3-C4-C5 175°; C3-C4-C7-F8 71° | 1.28
4: C1-S2-C3-C4 -168°; S2-C3-C4-C5 57°; C3-C4-C7-F8 68° | 1.81
5: C1-S2-C3-C4 -96°; S2-C3-C4-C5 171°; C3-C4-C7-F8 65° | 2.19

### CSCC(C)(C)CO

1: C1-S2-C3-C4 -179°; S2-C3-C4-C5 168°; C3-C4-C7-O8 49°; C4-C7-O8-H22 -79° | 0.00
2: C1-S2-C3-C4 -96°; S2-C3-C4-C5 179°; C3-C4-C7-O8 57°; C4-C7-O8-H22 72° | 0.74
3: C1-S2-C3-C4 170°; S2-C3-C4-C5 57°; C3-C4-C7-O8 73°; C4-C7-O8-H22 -61° | 0.88
4: C1-S2-C3-C4 97°; S2-C3-C4-C5 176°; C3-C4-C7-O8 56°; C4-C7-O8-H22 -90° | 1.52
5: C1-S2-C3-C4 -95°; S2-C3-C4-C5 56°; C3-C4-C7-O8 -59°; C4-C7-O8-H22 -73° | 1.75

### CSCC(C)(C)F

1: C1-S2-C3-C4 79°; S2-C3-C4-C5 54° | 0.00
2: C1-S2-C3-C4 -180°; S2-C3-C4-C5 -64° | 0.68
3: C1-S2-C3-C4 95°; S2-C3-C4-C5 -54° | 1.48
4: C1-S2-C3-C4 177°; S2-C3-C4-C5 179° | 1.83

### CSCC(C)(C)N(C)C

1: C1-S2-C3-C4 -168°; S2-C3-C4-C5 70°; C3-C4-N7-C8 175° | 0.00
2: C1-S2-C3-C4 85°; S2-C3-C4-C5 57°; C3-C4-N7-C8 -69° | 0.10
3: C1-S2-C3-C4 95°; S2-C3-C4-C5 -56°; C3-C4-N7-C8 74° | 0.71
4: C1-S2-C3-C4 180°; S2-C3-C4-C5 59°; C3-C4-N7-C8 64° | 0.91
5: C1-S2-C3-C4 -96°; S2-C3-C4-C5 -60°; C3-C4-N7-C8 64° | 1.05

### CSCC(C)(C)O

1: C1-S2-C3-C4 99°; S2-C3-C4-C5 70°; C3-C4-O7-H19 61° | 0.00
2: C1-S2-C3-C4 -95°; S2-C3-C4-C5 -172°; C3-C4-O7-H19 56° | 0.12
3: C1-S2-C3-C4 -144°; S2-C3-C4-C5 177°; C3-C4-O7-H19 -51° | 0.42
4: C1-S2-C3-C4 -96°; S2-C3-C4-C5 62°; C3-C4-O7-H19 68° | 1.85
5: C1-S2-C3-C4 -177°; S2-C3-C4-C5 65°; C3-C4-O7-H19 68° | 2.17

### C=CC[C@@H](C)CC

1: C1-C2-C3-C4 -120°; C2-C3-C4-C5 65°; C3-C4-C6-C7 174° | 0.00
2: C1-C2-C3-C4 121°; C2-C3-C4-C5 172°; C3-C4-C6-C7 176° | 0.07
3: C1-C2-C3-C4 -119°; C2-C3-C4-C5 -65°; C3-C4-C6-C7 60° | 0.38
4: C1-C2-C3-C4 121°; C2-C3-C4-C5 175°; C3-C4-C6-C7 -61° | 0.43
5: C1-C2-C3-C4 114°; C2-C3-C4-C5 -68°; C3-C4-C6-C7 57° | 0.43